Bonds broken and formed (computed, gas phase, 298.15 K, bond dissociation enthalpies in kJ/mol, machine-learned potential, ±2 kJ/mol):

COCc1ncccn1 + chlorine, ClCl -> Clc1ncccn1 + COCCl
Broken: C-C in COCc1ncccn1 399.5, Cl-Cl in chlorine, ClCl 242.0
Formed: C-Cl in Clc1ncccn1 390.6, C-Cl in COCCl 349.0
ΔH = 641.5 - 739.6 = -98.1 kJ/mol